**Enthalpies of homolysis (computed, isolated molecules, 298.15 K, ±2 kJ/mol)**

CS(=O)(=O)C1=CC(=O)C=CC1=O:

bond,radicals formed,enthalpy of homolysis (kJ/mol)
C-H,CS(=O)(=O)C1=[C]C(=O)C=CC1=O + [H],483.0
C-H,CS(=O)(=O)C1=CC(=O)[C]=CC1=O + [H],475.4
C-H,CS(=O)(=O)C1=CC(=O)C=[C]C1=O + [H],474.0
C-H,[CH2]S(=O)(=O)C1=CC(=O)C=CC1=O + [H],437.0
C-S,C[S](=O)=O + O=C1[C]=CC(=O)C=C1,328.7
C-S,[CH3] + O=C1C=CC(=O)C([S](=O)=O)=C1,310.1

C[Si](C)(C)C1=CC(=O)C=CC1=O:

bond,radicals formed,enthalpy of homolysis (kJ/mol)
C-H,C[Si](C)(C)C1=CC(=O)[C]=CC1=O + [H],471.2
C-H,C[Si](C)(C)C1=CC(=O)C=[C]C1=O + [H],469.1
C-H,C[Si](C)(C)C1=[C]C(=O)C=CC1=O + [H],462.3
C-Si,C[Si](C)C + O=C1[C]=CC(=O)C=C1,444.9
C-H,[CH2][Si](C)(C)C1=CC(=O)C=CC1=O + [H],423.9
C-Si,[CH3] + C[Si](C)C1=CC(=O)C=CC1=O,383.5